Geometry (calculated, isolated molecules, Å, at the energy minimum)

**CCN1CCC(OC)CC1, C8H17NO**

27
CCN1CCC(OC)CC1 C8H17NO
O 2.83 0.88 -0.02
H 3.74 -0.27 -1.50
H -2.51 -1.49 0.57
C 0.68 1.02 0.94
C -0.38 -0.86 -0.94
C 3.90 0.09 -0.48
H -1.34 1.00 1.65
N -1.26 0.03 -0.20
H 0.55 1.97 0.41
H -0.86 -1.09 -1.90
H -3.66 1.28 -0.07
C -2.57 -0.59 -0.06
H -4.60 -0.12 0.46
H 0.86 0.69 -1.78
H 1.60 -0.91 -1.75
H 1.84 -0.77 0.70
H 1.11 1.23 1.92
C 1.63 0.16 0.14
H -2.88 -0.91 -1.05
H 4.79 0.72 -0.48
H 4.07 -0.77 0.17
H -0.24 -1.81 -0.41
C 0.98 -0.22 -1.19
C -0.67 0.34 1.10
H -3.43 0.61 1.55
C -3.62 0.35 0.51
H -0.56 -0.58 1.70

Rotational constants (GHz): 3.726, 0.647, 0.580

**CO[C@@H]1C(=O)N[C@@H]1C#N, C5H6N2O2**

15
CO[C@@H]1C(=O)N[C@@H]1C#N C5H6N2O2
H 0.10 -0.59 -1.51
O 2.14 -0.89 0.73
C -1.05 -2.01 0.31
H 0.16 1.86 -1.55
N 1.49 1.27 0.03
C 0.16 1.42 -0.55
H -1.94 -2.27 0.88
H -0.16 -2.37 0.81
H 2.13 1.96 0.38
O -1.04 -0.59 0.22
C 1.42 -0.09 0.21
N -1.54 2.74 0.94
H -1.12 -2.45 -0.69
C -0.80 2.13 0.29
C 0.04 -0.13 -0.51

Rotational constants (GHz): 2.252, 1.518, 1.029